Isomers (computed, isolated molecules, 298.15 K)

C10H20N2OS2 (±1 kJ/mol):

isomer: enthalpy above the lowest of these (kJ/mol)
CO[C@]12CCN[C@@](S)(SC)[C@@H]1CCNC2: 0
CO[C@]12CCN[C@](S)(SC)[C@@H]1CCNC2: 4
CO[C@]12CCN[C@@](S)(SC)[C@H]1CCNC2: 14
CO[C@]12CCN[C@](S)(SC)[C@H]1CCNC2: 30

C6H8O3 (±1.7 kJ/mol):

CC(=O)CC(=C=O)CO: 0
O=C(O)CC#CCCO: 13
O=C(O)CCC#CCO: 23
COCC#CC(=O)OC: 132

C7H9FO2 (±0.8 kJ/mol):

O=C1OC[C@H](C2CC2)[C@H]1F: 0
O=C1OC[C@H](C2CC2)[C@@H]1F: 2

C13H16N2O2 (±3 kJ/mol):

O=C(O)N1CCCC[C@H]1/C=N/c1ccccc1: 0
Cc1c(OCCCCO)ccc2nnccc12: 175

C14H13N3O2S (±1.3 kJ/mol):

O=C(Oc1ccccn1)[C@H]1NCC[C@H]2c3scnc3[C@H]21: 0
O=C(Oc1ccccn1)[C@H]1NCC[C@@H]2c3scnc3[C@H]12: 5
O=C(Oc1ccccn1)[C@H]1NCC[C@H]2c3scnc3[C@@H]21: 59
O=C(Oc1ccccn1)[C@H]1NCC[C@@H]2c3scnc3[C@@H]12: 65

C14H16N2O3S (±1.3 kJ/mol):

O=[N+]([O-])C#C[C@H]1SC[C@H](CNc2ccccc2)C[C@@H]1O: 0
O=[N+]([O-])C#C[C@H]1SC[C@@H](CNc2ccccc2)C[C@@H]1O: 4
O=[N+]([O-])C#C[C@H]1SC[C@H](CNc2ccccc2)C[C@H]1O: 5
O=[N+]([O-])C#C[C@H]1SC[C@@H](CNc2ccccc2)C[C@H]1O: 11

C13H22O2 (±1 kJ/mol):

CO[C@H]1C[C@H]2[C@H]3CC[C@@]3(C)[C@@H]2C[C@H]1CO: 0
CO[C@H]1C[C@H]2[C@H](C[C@H]1CO)[C@@]1(C)CC[C@H]21: 172

C6H9NO2 (±0.8 kJ/mol):

C=C[C@H](OC=N)[C@H]1CO1: 0
C=C[C@H](OC=N)[C@@H]1CO1: 3